One bond to hydrogen stretched or pressed: calculated positions (Å) and forces (meV/Å, ±9); atoms in the order of the SMILES, hydrogens last

molecule	bond	relaxed length (Å)	length (Å)	force on H, away from its neighbour (meV/Å)	energy above the relaxed shape (meV)
C=C[C@@H](Cc1ccccc1)S/C=C\CO	C1–H16	1.080	0.994	3903	155
COc1ccc(/C=C/C=C/C=C/Cl)cc1	C14–H27	1.081	1.405	-4769	1041

## C=C[C@@H](Cc1ccccc1)S/C=C\CO

atom x y z Fx Fy Fz
C1 -1.950 2.443 2.431 881 -2167 -2949
C2 -1.708 1.145 2.610 13 -47 -73
C3 -1.332 0.164 1.542 -2 3 10
C4 -1.422 0.717 0.121 9 6 -10
C5 -1.013 -0.256 -0.951 10 -4 13
C6 -1.634 -1.499 -1.078 15 3 -23
C7 -1.244 -2.391 -2.070 3 15 15
C8 -0.229 -2.051 -2.959 -9 -17 -4
C9 0.385 -0.809 -2.853 10 -29 -36
C10 -0.004 0.078 -1.854 -19 21 26
S11 0.311 -0.553 1.916 12 -4 -8
C12 1.317 0.838 1.559 -29 3 22
C13 2.506 0.761 0.952 36 -15 -27
C14 3.129 -0.491 0.418 7 25 2
O15 3.333 -0.405 -0.988 12 -3 26
H16 -2.181 3.025 3.203 -905 2279 3037
H17 -1.914 2.910 1.456 10 -56 -29
H18 -1.754 0.731 3.611 3 5 4
H19 -1.978 -0.712 1.632 -5 -10 3
H20 -0.794 1.606 0.043 -7 -5 1
H21 -2.453 1.042 -0.044 -5 4 2
H22 -2.428 -1.775 -0.397 -10 -6 8
H23 -1.734 -3.352 -2.149 -1 -7 -6
H24 0.074 -2.746 -3.729 -1 15 9
H25 1.164 -0.530 -3.550 2 2 6
H26 0.480 1.044 -1.770 3 1 1
H27 0.930 1.792 1.901 -5 -1 0
H28 3.067 1.677 0.803 -6 -7 2
H29 2.516 -1.359 0.669 3 -7 -1
H30 4.117 -0.636 0.854 -11 0 -3
H31 2.465 -0.458 -1.396 -18 2 -15

## COc1ccc(/C=C/C=C/C=C/Cl)cc1

atom x y z Fx Fy Fz
C1 -4.284 -0.797 3.899 2 -1 -6
O2 -3.080 -1.443 3.535 50 -4 -38
C3 -2.360 -0.879 2.531 -54 49 -9
C4 -2.718 0.283 1.858 -12 24 -15
C5 -1.895 0.763 0.841 -26 -78 91
C6 -0.718 0.114 0.475 374 -139 -168
C7 0.096 0.672 -0.600 31 7 -27
C8 1.258 0.182 -1.077 4 14 -16
C9 1.986 0.806 -2.153 -7 -2 1
C10 3.142 0.327 -2.657 -8 -23 23
C11 3.854 0.960 -3.741 -6 34 -24
C12 4.993 0.466 -4.240 -6 10 -9
Cl13 5.840 1.217 -5.537 1 0 3
C14 -0.378 -1.058 1.172 3344 -1993 -925
C15 -1.181 -1.546 2.180 316 -269 -11
H16 -4.716 -1.394 4.695 1 -4 1
H17 -4.978 -0.755 3.057 -7 -6 -3
H18 -4.095 0.214 4.262 6 13 7
H19 -3.621 0.819 2.106 -4 2 3
H20 -2.180 1.668 0.321 22 -12 -11
H21 -0.293 1.578 -1.055 -3 -6 8
H22 1.688 -0.720 -0.655 -11 37 -24
H23 1.563 1.711 -2.576 1 17 -11
H24 3.568 -0.580 -2.239 -5 6 1
H25 3.441 1.869 -4.163 13 -19 5
H26 5.462 -0.434 -3.873 9 -9 6
H27 0.797 -1.755 0.845 -3999 2333 1147
H28 -0.920 -2.448 2.716 -25 19 1